## Tautomers, calculated (isolated molecules, 298.15 K, ±1.9 kJ/mol)

tautomer A: tautomer B | ΔH (A to B) (kJ/mol) | ΔG (A to B) (kJ/mol)
- COC(=O)C=CC=C(O)OC: COC(=O)C=CCC(=O)OC | -69.4 | -73.6
- COC(=O)C=CCC(=N)O: COC(=O)C=CCC(N)=O | -54.3 | -51.3
- COC(=O)CC=CC(N)=O: COC(=O)C=CCC(N)=O | -9.8 | -10.2
- COC(=O)CC=CC(=N)O: COC(=O)C=CCC(N)=O | -55.6 | -52.7
- COC(O)=CC=C=[N+]([O-])O: COC(=O)C=CC[N+](=O)[O-] | -234.1 | -237.5
- COC(O)=CC=C[N+](=O)[O-]: COC(=O)C=CC[N+](=O)[O-] | -73.3 | -74.6
- COC(=O)CC=C[N+](=O)[O-]: COC(=O)C=CC[N+](=O)[O-] | -5.1 | -3.9
- COC(=O)CC=C=[N+]([O-])O: COC(=O)C=CC[N+](=O)[O-] | -164.4 | -159.8
- COC(O)=CC=CBr: COC(=O)CC=CBr | -90.8 | -90.9